A relaxed molecule, computed positions (Å). Atoms in no particular order

atom	x (Å)	y (Å)	z (Å)
H1	-0.385	-3.486	-0.756
H2	-0.622	1.230	1.880
C3	0.459	0.719	-0.055
C4	0.258	1.907	-1.025
H5	-0.447	1.637	-1.812
H6	1.091	-1.617	1.512
H7	-0.567	-0.828	-1.155
H8	1.398	0.851	0.489
H9	-0.978	-3.334	0.893
H10	0.253	3.263	0.692
H11	1.140	2.359	-1.475
B12	0.502	-1.845	0.493
C13	-0.077	-3.276	0.267
C14	0.346	-0.703	-0.562
H15	-1.318	3.271	-0.130
C16	-0.452	2.662	0.119
H17	1.165	-0.908	-1.273
H18	0.577	-4.070	0.627
C19	-0.697	1.296	0.795
H20	-1.651	0.870	0.477

Bonds of each atom but hydrogen, with their lengths:
C3: C4 1.547, H8 1.093, C14 1.514, C19 1.547
C4: C3 1.547, H5 1.091, H11 1.088, C16 1.544
B12: H6 1.199, C13 1.560, C14 1.563
C13: H1 1.089, H9 1.099, B12 1.560, H18 1.090
C14: C3 1.514, H7 1.096, B12 1.563, H17 1.104
C16: C4 1.544, H10 1.089, H15 1.088, C19 1.544
C19: H2 1.090, C3 1.547, C16 1.544, H20 1.092

SMILES: CBCC1CCC1

Atoms in the order of the SMILES: C13, B12, C14, C3, C4, C16, C19